Calculated conformers of N#C[C@H]1CS[C@H]2CCC[C@@H]2C[C@@H]1C(=O)N[C@H]1CCSCS1 (gas phase, atoms numbered as in the SMILES, hydrogens last, ±0.004 eV)

conformer: shape, energy above the lowest (eV)
1: C11-C12-C13-O14 -52°; C12-C13-N15-C16 0°; C13-N15-C16-C17 152°; N15 on C16 equatorial, 0.000
2: C11-C12-C13-O14 -70°; C12-C13-N15-C16 178°; C13-N15-C16-C17 131°; N15 on C16 equatorial, 0.026
3: C11-C12-C13-O14 -94°; C12-C13-N15-C16 -7°; C13-N15-C16-C17 137°; N15 on C16 equatorial, 0.088
4: C11-C12-C13-O14 -82°; C12-C13-N15-C16 178°; C13-N15-C16-C17 132°; N15 on C16 equatorial, 0.123
5: C11-C12-C13-O14 -97°; C12-C13-N15-C16 -180°; C13-N15-C16-C17 129°; N15 on C16 equatorial, 0.124